Calculated positions (Å), relaxed positions (Å), forces (eV/Å, ±0.009) and work on the way back, half of force times distance (eV), distorted molecules. Atoms in the order of the SMILES, hydrogens last

C=CC1=C[C@H]1[Si](C)(C)C:

23
positions, relaxed positions, forces, work
C 2.401 0.805 -1.964 2.406 0.778 -1.972 -0.144 -0.561 0.733 0.004
C 1.938 1.801 -1.215 1.927 1.786 -1.232 -0.381 0.274 -0.077 0.001
C 1.215 1.572 -0.012 1.244 1.558 0.007 -0.610 0.696 1.798 0.003
C 0.605 1.995 1.089 0.628 1.962 1.072 1.374 -2.179 -2.832 0.076
C 0.722 0.484 0.907 0.758 0.448 0.929 0.734 -0.498 0.856 0.032
Si -0.703 -0.613 0.483 -0.711 -0.610 0.475 -0.658 0.361 -0.586 0.006
C -0.101 -2.184 -0.335 -0.124 -2.191 -0.335 -1.504 -0.543 0.539 0.019
C -1.782 0.372 -0.720 -1.785 0.354 -0.710 -0.726 -1.512 0.439 0.017
C -1.701 -1.042 2.002 -1.683 -1.042 2.013 0.922 0.493 0.343 0.010
H 2.345 -0.216 -1.660 2.291 -0.246 -1.645 -0.322 -0.487 0.401 0.019
H 2.896 0.938 -2.868 2.919 0.961 -2.906 0.768 0.587 -1.387 0.042
H 2.038 2.820 -1.541 2.044 2.813 -1.555 0.063 0.263 -0.069 0.000
H 0.243 2.742 1.688 0.253 2.754 1.693 -0.714 1.568 1.233 0.009
H 1.493 -0.014 1.548 1.527 -0.022 1.548 -0.346 0.358 -0.415 -0.007
H -0.956 -2.868 -0.546 -0.961 -2.854 -0.561 0.409 0.497 0.104 0.002
H 0.559 -2.752 0.290 0.562 -2.736 0.316 0.499 -0.233 0.465 0.005
H 0.387 -2.011 -1.257 0.398 -1.983 -1.270 0.569 0.310 -1.036 0.014
H -2.118 1.288 -0.278 -2.138 1.283 -0.261 -0.326 0.490 0.354 0.005
H -2.673 -0.234 -1.036 -2.658 -0.230 -1.004 0.704 0.579 0.260 0.011
H -1.231 0.636 -1.589 -1.233 0.612 -1.616 0.518 0.151 -0.878 0.010
H -1.063 -1.591 2.707 -1.064 -1.586 2.730 -0.268 0.085 -0.041 0.000
H -2.080 -0.145 2.499 -2.050 -0.142 2.510 0.143 -0.026 -0.004 0.002
H -2.545 -1.638 1.750 -2.544 -1.668 1.775 -0.704 -0.669 -0.201 0.007

Sum of the work: 0.285 eV. Energy above the relaxed shape: 0.281 eV

N[C@H]([SiH3])C(=O)NCOc1ccccc1:

28
positions, relaxed positions, forces, work
N 1.449 -2.251 -1.375 1.449 -2.251 -1.375 -0.002 -0.008 0.015 0.000
C 2.254 -1.843 -0.221 2.254 -1.843 -0.221 -0.021 0.015 -0.003 0.000
Si 1.430 -2.410 1.392 1.430 -2.410 1.392 -0.016 0.018 0.005 0.000
C 2.379 -0.337 -0.106 2.379 -0.337 -0.106 0.020 -0.009 0.012 0.000
O 3.197 0.176 0.636 3.197 0.176 0.636 -0.007 -0.003 -0.005 0.000
N 1.485 0.367 -0.857 1.485 0.367 -0.857 0.011 0.003 0.003 0.000
C 1.259 1.754 -0.602 1.259 1.754 -0.602 -0.021 0.016 0.031 0.000
O 0.356 1.982 0.469 0.356 1.982 0.469 0.031 -0.002 -0.024 0.000
C -0.947 1.626 0.284 -0.947 1.626 0.284 0.007 0.004 0.031 0.000
C -1.504 1.250 -0.936 -1.504 1.250 -0.936 -0.029 0.006 0.021 0.000
C -2.859 0.926 -1.001 -2.859 0.926 -1.001 -0.007 -0.008 0.004 0.000
C -3.657 0.969 0.132 -3.657 0.969 0.132 0.099 0.006 -0.082 0.000
C -3.090 1.344 1.349 -3.090 1.344 1.349 3.623 -0.213 -5.283 0.000
C -1.746 1.669 1.428 -1.746 1.669 1.428 0.030 -0.018 -0.132 0.000
H 2.002 -2.247 -2.221 2.002 -2.247 -2.221 0.001 0.002 -0.006 0.000
H 1.090 -3.189 -1.259 1.090 -3.189 -1.259 0.001 0.003 -0.006 0.000
H 3.276 -2.233 -0.221 3.276 -2.233 -0.221 0.022 -0.005 -0.003 0.000
H 2.380 -2.325 2.509 2.380 -2.325 2.509 0.000 -0.002 0.003 0.000
H 0.240 -1.575 1.645 0.240 -1.575 1.645 0.011 -0.012 -0.003 0.000
H 1.007 -3.813 1.187 1.007 -3.813 1.187 0.002 -0.004 -0.002 0.000
H 0.793 -0.193 -1.331 0.793 -0.193 -1.331 -0.018 -0.006 -0.010 0.000
H 2.192 2.198 -0.277 2.192 2.198 -0.277 0.004 -0.003 -0.004 0.000
H 0.900 2.243 -1.507 0.900 2.243 -1.507 0.004 0.000 -0.011 0.000
H -0.914 1.215 -1.839 -0.914 1.215 -1.839 0.008 -0.001 -0.012 0.000
H -3.284 0.637 -1.951 -3.284 0.637 -1.951 -0.002 -0.005 -0.023 0.000
H -4.704 0.712 0.073 -4.704 0.712 0.073 -0.013 0.000 0.007 0.000
H -3.626 1.377 2.135 -3.698 1.381 2.242 -3.733 0.229 5.471 0.428
H -1.289 1.961 2.363 -1.289 1.961 2.363 -0.005 -0.001 0.007 0.000

Sum of the work: 0.428 eV. Energy above the relaxed shape: 0.376 eV

COC(=O)[C@H]1N[C@H]1Cl:

14
positions, relaxed positions, forces, work
C -1.144 -0.448 2.205 -1.151 -0.471 2.213 -0.889 -0.222 -0.702 0.003
O -1.054 -0.578 0.756 -1.012 -0.624 0.793 -0.400 -1.091 1.749 0.049
C -0.202 0.261 0.237 -0.221 0.284 0.218 -1.531 -1.595 -3.834 0.033
O 0.309 1.154 0.770 0.333 1.180 0.801 2.183 3.038 2.269 0.101
C -0.115 0.031 -1.266 -0.122 0.052 -1.250 0.321 0.238 1.571 0.014
N 0.597 1.040 -2.050 0.610 1.061 -2.030 0.414 2.006 0.827 0.032
C 1.209 -0.201 -1.827 1.216 -0.227 -1.829 1.845 -1.610 -0.874 0.028
Cl 2.687 -0.371 -0.760 2.615 -0.412 -0.794 -1.128 0.146 -0.723 0.050
H -1.604 0.484 2.463 -1.589 0.496 2.442 -0.054 0.652 0.016 0.003
H -1.803 -1.227 2.520 -1.805 -1.276 2.528 -0.298 -0.565 0.050 0.014
H -0.207 -0.547 2.700 -0.181 -0.550 2.693 0.840 -0.015 0.014 0.011
H -0.975 -0.425 -1.683 -0.993 -0.382 -1.717 -0.590 -0.283 -0.503 0.008
H 1.014 1.757 -1.395 1.001 1.725 -1.364 -0.797 -0.927 -0.764 0.008
H 1.334 -0.812 -2.741 1.298 -0.857 -2.702 0.082 0.228 0.905 0.011

Sum of the work: 0.365 eV. Energy above the relaxed shape: 0.371 eV

CC(=O)/C=C/C(=O)C[SiH3]:

19
positions, relaxed positions, forces, work
C 2.325 -0.709 -2.226 2.329 -0.661 -2.200 0.388 1.560 -0.092 0.037
C 0.797 -1.169 -2.069 0.886 -1.029 -1.984 17.374 22.356 17.684 3.090
O 0.286 -1.832 -2.624 0.340 -1.895 -2.638 -15.732 -22.056 -18.581 0.400
C 0.092 -0.407 -1.009 0.104 -0.316 -0.941 5.034 6.779 4.124 0.479
C 0.597 0.795 -0.143 0.599 0.650 -0.156 -5.409 -7.608 -5.828 0.584
C -0.208 1.436 0.796 -0.159 1.366 0.904 0.692 0.342 2.304 0.129
O 0.408 2.116 1.608 0.426 2.188 1.585 -0.138 1.010 0.551 0.029
C -1.603 1.054 1.009 -1.604 1.039 1.140 -0.066 1.823 3.984 0.247
Si -1.785 -0.241 2.410 -1.825 -0.389 2.353 -1.671 -1.833 -1.857 0.222
H 2.912 -0.824 -1.302 2.907 -0.842 -1.294 -0.445 -0.276 -0.112 0.003
H 2.519 0.411 -2.490 2.423 0.397 -2.445 -0.990 -1.801 0.367 0.068
H 2.817 -1.263 -3.002 2.725 -1.263 -3.013 0.083 -0.447 -0.351 -0.002
H -0.839 -0.643 -0.822 -0.922 -0.651 -0.858 -4.756 -1.513 0.580 0.193
H 1.546 0.895 -0.332 1.629 0.971 -0.242 5.104 1.667 -0.233 0.265
H -2.132 1.896 1.565 -2.072 1.917 1.584 0.519 -0.533 -1.255 -0.002
H -2.043 0.792 0.131 -2.124 0.793 0.213 -1.770 -0.862 -2.137 -0.016
H -1.190 -0.038 3.707 -1.196 -0.041 3.638 0.186 0.572 0.385 -0.015
H -3.351 -0.585 2.504 -3.268 -0.621 2.543 1.728 0.579 0.077 0.063
H -1.165 -1.476 1.814 -1.200 -1.610 1.811 -0.131 0.239 0.393 -0.014

Sum of the work: 5.760 eV. Energy above the relaxed shape: 5.308 eV

Cl[C@@H]1[C@@H]2CCC[C@H]12:

16
positions, relaxed positions, forces, work
Cl -0.882 -0.446 2.575 -0.775 -0.501 2.341 -0.418 0.165 -1.865 0.191
C -1.424 -0.628 0.772 -1.340 -0.687 0.685 6.233 2.394 0.187 0.183
C -0.441 -1.163 -0.218 -0.436 -1.033 -0.454 -1.881 -0.895 -5.720 0.612
C 1.032 -0.904 -0.242 1.057 -0.842 -0.300 1.003 0.321 -1.837 0.076
C 1.093 0.560 0.190 1.263 0.604 0.189 7.859 1.937 -2.636 0.712
C 0.067 1.484 -0.342 -0.018 1.372 -0.186 -3.485 -3.444 6.188 0.824
C -1.011 0.241 -0.470 -1.099 0.332 -0.383 -2.434 2.345 1.958 0.299
H -2.273 -1.093 0.808 -2.312 -1.157 0.686 -4.893 -2.192 0.086 0.160
H -0.863 -1.862 -1.251 -0.789 -1.799 -1.131 1.111 1.291 3.793 0.309
H 1.612 -1.493 0.445 1.497 -1.567 0.385 0.244 -0.418 0.185 -0.004
H 1.500 -1.078 -1.368 1.520 -0.989 -1.276 -1.455 0.426 2.847 0.135
H 2.301 1.056 -0.297 2.146 1.054 -0.260 -2.953 -1.487 1.178 0.252
H 1.411 0.667 1.205 1.402 0.616 1.266 -0.802 0.099 0.739 0.024
H -0.203 2.152 0.679 -0.285 2.108 0.572 0.219 -1.039 -3.529 0.203
H -0.022 1.804 -1.312 0.114 1.906 -1.128 0.930 1.664 -1.902 -0.027
H -1.884 0.588 -1.081 -1.946 0.584 -1.005 0.721 -1.163 0.328 -0.008

Sum of the work: 3.942 eV. Energy above the relaxed shape: 4.442 eV